Calculated positions (bohr), relaxed molecules. Atoms in the order of the SMILES, hydrogens last

COc1ccc(/C=C(/SC)C2CC2)cc1:

Bonds of each atom but hydrogen, with their lengths:
C1: O2 2.673, H16 2.062, H17 2.061, H18 2.050
O2: C1 2.673, C3 2.567
C3: O2 2.567, C4 2.629, C15 2.640
C4: C3 2.629, C5 2.634, H19 2.039
C5: C4 2.634, C6 2.634, H20 2.041
C6: C5 2.634, C7 2.773, C14 2.653
C7: C6 2.773, C8 2.548, H21 2.048
C8: C7 2.548, S9 3.348, C11 2.806
S9: C8 3.348, C10 3.416
C10: S9 3.416, H22 2.056, H23 2.055, H24 2.056
C11: C8 2.806, C12 2.860, C13 2.845, H25 2.044
C12: C11 2.860, C13 2.829, H26 2.041, H27 2.041
C13: C11 2.845, C12 2.829, H28 2.042, H29 2.038
C14: C6 2.653, C15 2.608, H30 2.046
C15: C3 2.640, C14 2.608, H31 2.042

Double bond: C7=C8
Aromatic bonds: C3:C4, C3:C15, C4:C5, C5:C6, C6:C14, C14:C15

Angles: C1–O2–C3 117°, O2–C3–C4 125°, O2–C3–C15 116°, C4–C3–C15 120°, C3–C4–C5 120°, C4–C5–C6 122°, C5–C6–C7 124°, C5–C6–C14 118°, C7–C6–C14 119°, C6–C7–C8 128°, C7–C8–S9 117°, C7–C8–C11 124°, S9–C8–C11 119°, C8–S9–C10 100°, C8–C11–C12 120°, C8–C11–C13 123°, C12–C11–C13 59°, C11–C12–C13 60°, C11–C13–C12 61°, C6–C14–C15 122°, C3–C15–C14 120°

atom x y z
C1 -3.172 9.331 -0.782
O2 -0.898 8.656 0.451
C3 -0.475 6.151 0.817
C4 -2.104 4.235 0.051
C5 -1.474 1.720 0.518
C6 0.763 1.064 1.745
C7 1.501 -1.546 2.322
C8 1.006 -3.647 0.968
S9 1.921 -6.576 2.307
C10 4.560 -7.355 0.283
C11 -0.319 -3.640 -1.506
C12 -2.945 -4.750 -1.727
C13 -0.765 -6.008 -3.018
C14 2.347 3.036 2.545
C15 1.760 5.534 2.080
H16 -4.815 8.686 0.284
H17 -3.243 8.554 -2.690
H18 -3.176 11.379 -0.875
H19 -3.863 4.660 -0.888
H20 -2.785 0.259 -0.040
H21 2.608 -1.789 4.028
H22 5.177 -9.247 0.801
H23 6.096 -6.024 0.584
H24 4.000 -7.336 -1.695
H25 -0.006 -1.943 -2.601
H26 -4.313 -3.741 -2.856
H27 -3.682 -5.671 -0.061
H28 -0.627 -5.847 -5.049
H29 -0.136 -7.775 -2.220
H30 4.075 2.582 3.542
H31 2.990 7.047 2.687

C=C(C)[C@@H]1C[C@@H]1/C=C\C(C)=O:

Bonds of each atom but hydrogen, with their lengths:
C1: C2 2.524, H12 2.041, H13 2.044
C2: C1 2.524, C3 2.834, C4 2.809
C3: C2 2.834, H14 2.061, H15 2.057, H16 2.064
C4: C2 2.809, C5 2.807, C6 2.892, H17 2.048
C5: C4 2.807, C6 2.872, H18 2.038, H19 2.042
C6: C4 2.892, C5 2.872, C7 2.763, H20 2.032
C7: C6 2.763, C8 2.542, H21 2.052
C8: C7 2.542, C9 2.797, H22 2.047
C9: C8 2.797, C10 2.852, O11 2.300
C10: C9 2.852, H23 2.060, H24 2.062, H25 2.049
O11: C9 2.300

Double bonds: C1=C2, C7=C8, C9=O11

Angles: C1–C2–C3 122°, C1–C2–C4 123°, C3–C2–C4 115°, C2–C4–C5 123°, C2–C4–C6 121°, C5–C4–C6 60°, C4–C5–C6 61°, C4–C6–C5 58°, C4–C6–C7 118°, C5–C6–C7 118°, C6–C7–C8 128°, C7–C8–C9 126°, C8–C9–C10 115°, C8–C9–O11 124°, C10–C9–O11 121°

atom x y z
C1 -0.686 4.271 -4.439
C2 0.002 3.960 -2.031
C3 -1.476 5.058 0.123
C4 2.286 2.508 -1.278
C5 3.362 0.445 -2.848
C6 2.057 -0.232 -0.381
C7 -0.413 -1.460 -0.537
C8 -1.381 -3.216 1.025
C9 -0.128 -4.309 3.274
C10 -1.673 -6.226 4.713
O11 1.991 -3.736 3.962
H12 0.410 3.484 -5.971
H13 -2.359 5.340 -4.924
H14 -0.277 6.267 1.285
H15 -3.075 6.167 -0.543
H16 -2.174 3.552 1.349
H17 3.619 3.585 -0.157
H18 5.386 0.214 -2.914
H19 2.376 -0.051 -4.566
H20 3.240 -0.778 1.178
H21 -1.594 -0.852 -2.101
H22 -3.262 -3.920 0.627
H23 -2.215 -7.775 3.468
H24 -3.415 -5.355 5.389
H25 -0.591 -6.942 6.299